# Bonds broken and formed (computed, isolated molecules, 298.15 K, bond dissociation enthalpies in kJ/mol, ±2 kJ/mol)

COC(=O)CC(=O)OP(=O)(O)O + C (methane) → COC (dimethyl ether) + O=CCC(=O)OP(=O)(O)O
Broken: O-C in COC(=O)CC(=O)OP(=O)(O)O 431.1, C-H in C (methane) 438.0
Formed: O-C in COC (dimethyl ether) 349.5, C-H in O=CCC(=O)OP(=O)(O)O 381.2
ΔH = 869.1 - 730.7 = 138.4 kJ/mol